Computed conformers of C#C[C@]12CCN[C@H]1OCN[C@@H]2NO (gas phase, atoms numbered as in the SMILES, hydrogens last, machine-learned potential, ±0.4 kJ/mol)

{"conformer": "1", "shape": "N10-C11-N12-O13 71°; C11-N12-O13-H26 -130°; C2 on C3 equatorial; C4 on C3 axial; N6 on C7 equatorial; N12 on C11 axial", "delta_e_kj_per_mol": 0.00}
{"conformer": "2", "shape": "N10-C11-N12-O13 149°; C11-N12-O13-H26 99°; C2 on C3 equatorial; C4 on C3 axial; N6 on C7 equatorial; N12 on C11 axial", "delta_e_kj_per_mol": 0.48}
{"conformer": "3", "shape": "N10-C11-N12-O13 49°; C11-N12-O13-H26 -38°; C2 on C3 equatorial; C4 on C3 axial; N6 on C7 equatorial; N12 on C11 axial; hydrogen bond O13-H···N10 2.07 Å", "delta_e_kj_per_mol": 8.65}
{"conformer": "4", "shape": "N10-C11-N12-O13 -45°; C11-N12-O13-H26 -100°; C2 on C3 axial; C4 on C3 equatorial; N6 on C7 axial; N12 on C11 equatorial", "delta_e_kj_per_mol": 11.67}
{"conformer": "5", "shape": "N10-C11-N12-O13 58°; C11-N12-O13-H26 125°; C2 on C3 equatorial; C4 on C3 axial; N6 on C7 equatorial; N12 on C11 axial", "delta_e_kj_per_mol": 16.88}